## Computed dissociation curves (gas phase, molecules kept rigid in the shapes that they have in contact, zero with the same shapes far apart, ±0.1 kcal/mol)

### CCP(C)C and CO, P···H

distance (Å)	interaction energy (kcal/mol)
2.10	-2.8
2.30	-5.0
2.50	-5.5
2.70	-5.2
2.90	-4.6
3.20	-3.6
3.50	-2.7
4.00	-1.7
4.50	-1.1
5.50	-0.5
6.50	-0.2
8.50	-0.1

### CCCC=S and CCO, S···H

distance (Å)	interaction energy (kcal/mol)
2.06	-3.5
2.26	-5.5
2.46	-6.0
2.66	-5.7
2.86	-5.1
3.16	-4.1
3.46	-3.2
3.96	-2.0
4.46	-1.3
5.46	-0.6
6.46	-0.3
8.46	-0.1

### NCC/C=N/O and ClC(Cl)Cl, N···H

distance (Å)	interaction energy (kcal/mol)
1.75	-2.9
1.95	-6.1
2.15	-6.8
2.35	-6.4
2.55	-5.6
2.85	-4.3
3.15	-3.2
3.65	-1.9
4.15	-1.1
5.15	-0.5
6.15	-0.2
8.15	-0.1

### c1ccsc1 and S=C=S, S···S

distance (Å)	interaction energy (kcal/mol)
3.43	-1.4
3.63	-2.6
3.83	-2.9
4.03	-2.7
4.23	-2.4
4.53	-1.9
4.83	-1.4
5.33	-0.8
5.83	-0.5
6.83	-0.2
7.83	-0.1
9.83	0.0